Reaction enthalpies from bond strengths, computed (isolated molecules, 298.15 K, bond dissociation enthalpies in kcal/mol, ±0.5 kcal/mol)

OCC(O)c1ccccc1 + ammonia, N → NCO + benzyl alcohol, OCc1ccccc1: ΔH 10.0 kcal/mol
  broken: C-C in OCC(O)c1ccccc1 74.2, N-H in ammonia, N 107.2
  formed: C-N in NCO 88.1, C-H in benzyl alcohol, OCc1ccccc1 83.3

N#CC(Br)CC1CC1 + hydrogen chloride, Cl → N#CC(Cl)CC1CC1 + hydrogen bromide, Br: ΔH 2.7 kcal/mol
  broken: C-Br in N#CC(Br)CC1CC1 59.1, Cl-H in hydrogen chloride, Cl 103.0
  formed: C-Cl in N#CC(Cl)CC1CC1 72.2, Br-H in hydrogen bromide, Br 87.2

CC(C)(C)C1CN=NN1 + methane, C → neopentane, CC(C)(C)C + C1CNN=N1: ΔH 5.1 kcal/mol
  broken: C-C in CC(C)(C)C1CN=NN1 78.7, C-H in methane, C 104.7
  formed: C-C in neopentane, CC(C)(C)C 87.6, C-H in C1CNN=N1 90.7

C#CCC=CNC(C=C)C(=O)OC + hydrogen chloride, Cl → C#CC(Cl)C=CNC(C=C)C(=O)OC + hydrogen, [H][H]: ΔH 15.5 kcal/mol
  broken: C-H in C#CCC=CNC(C=C)C(=O)OC 73.9, Cl-H in hydrogen chloride, Cl 103.0
  formed: C-Cl in C#CC(Cl)C=CNC(C=C)C(=O)OC 57.3, H-H in hydrogen, [H][H] 104.1

O=C(Cc1ccccc1)OCO + methane, C → CCOC(=O)Cc1ccccc1 + water, O: ΔH -3.6 kcal/mol
  broken: C-O in O=C(Cc1ccccc1)OCO 100.8, C-H in methane, C 104.7
  formed: C-C in CCOC(=O)Cc1ccccc1 90.5, O-H in water, O 118.6